Electron affinities of radicals, calculated (isolated molecules, 298.15 K, ±1.8 kJ/mol):

| radical | anion | electron affinity (kJ/mol) |
| --- | --- | --- |
| [CH2]S(=O)(=O)C=NO | [CH2-]S(=O)(=O)C=NO | 288.5 |
| CS(=O)(=O)C=N[O] | CS(=O)(=O)C=N[O-] | 255.1 |